## Calculated reaction enthalpies from bond strengths (isolated molecules, 298.15 K, bond dissociation enthalpies in kJ/mol, machine-learned potential, ±1.9 kJ/mol)

O=CC1CCCO1 + hydrogen fluoride (F) → FC1CCCO1 + formaldehyde (C=O): ΔH 33.8 kJ/mol
  broken: C-C in O=CC1CCCO1 325.2, F-H in hydrogen fluoride (F) 570.3
  formed: C-F in FC1CCCO1 493.2, C-H in formaldehyde (C=O) 368.5